Computed geometry (isolated molecules, Å, at the energy minimum):

23
C10H9ClO3
O -1.7102 1.3703 -0.5530
C 0.1295 0.5573 -2.4799
H 2.4728 -1.1723 -3.7710
C -0.3804 -0.3168 3.9212
H 1.5894 -1.0236 3.4686
Cl -0.2472 -0.7044 5.6000
H -0.6358 1.2648 -2.7740
H 1.4082 -0.4796 1.0748
C 0.6857 -0.5835 3.0747
C 1.0213 0.0655 -3.5756
C 0.2045 0.1578 -1.2095
C -1.6537 0.5686 2.0996
C -0.5978 0.3010 1.2243
C 0.5697 -0.2766 1.7239
H -0.3152 -1.1408 -4.2636
H 0.9638 -0.5494 -0.9143
O 0.2667 -0.4705 -4.6344
C -1.5549 0.2579 3.4455
C -0.7731 0.6712 -0.2115
H -2.3701 0.4550 4.1254
H -2.5495 1.0225 1.7018
H 1.5610 0.9020 -4.0249
O 1.9153 -0.8765 -3.0478

Structure: O=C(/C=C/C(O)O)c1ccc(Cl)cc1

23
C10H9ClO3
H -1.4987 2.0568 3.6435
C -0.6216 0.8832 2.0676
C 2.5116 -1.3454 -1.6864
H 0.7828 -2.1140 -2.7946
H 2.7142 -1.9308 0.1110
C -0.7369 0.4483 0.7452
C -2.7759 1.7269 0.5146
O 3.1251 -1.5933 -2.9133
H -3.6107 2.0712 -0.0768
C -1.8189 0.8766 -0.0243
H 0.2260 0.5526 2.6502
C 0.0678 -1.1535 -1.0714
C -1.5753 1.7214 2.6201
C 1.0385 -1.5682 -1.8953
O 1.3885 -0.5602 0.7960
H -0.9622 -1.3616 -1.3242
H 4.0722 -1.6062 -2.7548
C 0.3288 -0.4336 0.1948
O 3.0449 -2.2418 -0.7421
C -2.6465 2.1363 1.8346
H -1.9134 0.5693 -1.0558
Cl -3.8381 3.1843 2.5158
H 2.6976 -0.3182 -1.3545

Structure: O=C(/C=C\C(O)O)c1ccc(Cl)cc1

21
C7H7F3O4
C 1.4040 1.5381 0.8167
C 0.2867 0.6609 0.3793
C -0.6146 -2.8017 -2.6481
H 0.1941 3.2793 3.5843
O -1.7566 -0.8737 -0.5470
O -0.2555 -1.6021 -2.1775
C 0.0943 2.6148 2.7369
F -1.8869 -3.1143 -2.3304
C 0.5512 -0.4551 -0.2980
H -0.3696 1.6545 2.9272
F -0.5040 -2.7985 -3.9590
O -0.2832 3.2351 1.5163
H -0.7277 0.9555 0.6035
F 0.1397 -3.7928 -2.1615
O 2.5682 1.3070 0.5634
H 1.5741 -0.7211 -0.5312
C 1.0518 2.7424 1.6302
H -0.3812 -2.3740 -0.2757
H -2.4136 -1.5437 -0.7494
C -0.5008 -1.4032 -0.7647
H 1.8296 3.4927 1.6847

Structure: O=C(/C=C/[C@@H](O)OC(F)(F)F)[C@@H]1CO1